**Bond lengths and angles (computed, isolated molecules, atoms numbered as in the SMILES, hydrogens last)**

C=CO[C@H](/C=C/[S@@](C)=O)c1ccco1

| bond | length (Å) |
| --- | --- |
| C1=C2 | 1.332 |
| C2-O3 | 1.360 |
| O3-C4 | 1.417 |
| C4-C5 | 1.499 |
| C5=C6 | 1.328 |
| C6-S7 | 1.774 |
| S7-C8 | 1.799 |
| S7=O9 | 1.480 |
| C4-C10 | 1.498 |
| C10:C11 | 1.355 |
| C11:C12 | 1.432 |
| C12:C13 | 1.354 |
| C13:O14 | 1.361 |
| O14:C10 | 1.362 |

| angle | value (degrees) |
| --- | --- |
| C1-C2-O3 | 128.2 |
| C2-O3-C4 | 116.7 |
| O3-C4-C5 | 108.2 |
| O3-C4-C10 | 111.7 |
| C5-C4-C10 | 110.7 |
| C4-C5-C6 | 124.5 |
| C5-C6-S7 | 118.7 |
| C6-S7-C8 | 95.8 |
| C6-S7-O9 | 107.4 |
| C8-S7-O9 | 106.8 |
| C4-C10-C11 | 133.2 |
| C4-C10-O14 | 116.2 |
| C11-C10-O14 | 110.6 |
| C10-C11-C12 | 106.1 |

C=CO[C@H](/C=C\[S@](C)=O)c1ccco1

| bond | length (Å) |
| --- | --- |
| C1=C2 | 1.332 |
| C2-O3 | 1.358 |
| O3-C4 | 1.424 |
| C4-C5 | 1.505 |
| C5=C6 | 1.333 |
| C6-S7 | 1.775 |
| S7-C8 | 1.801 |
| S7=O9 | 1.483 |
| C4-C10 | 1.494 |
| C10:C11 | 1.357 |
| C11:C12 | 1.433 |
| C12:C13 | 1.355 |
| C13:O14 | 1.359 |
| O14:C10 | 1.362 |

| angle | value (degrees) |
| --- | --- |
| C1-C2-O3 | 128.4 |
| C2-O3-C4 | 117.0 |
| O3-C4-C5 | 104.5 |
| O3-C4-C10 | 112.0 |
| C5-C4-C10 | 110.7 |
| C4-C5-C6 | 127.5 |
| C5-C6-S7 | 127.0 |
| C6-S7-C8 | 95.5 |
| C6-S7-O9 | 110.1 |
| C8-S7-O9 | 106.7 |
| C4-C10-C11 | 132.5 |
| C4-C10-O14 | 116.8 |
| C11-C10-O14 | 110.5 |
| C10-C11-C12 | 106.1 |

C=CO[C@H](/C=C/S)Cc1ccccc1

| bond | length (Å) |
| --- | --- |
| C1=C2 | 1.333 |
| C2-O3 | 1.356 |
| O3-C4 | 1.425 |
| C4-C5 | 1.498 |
| C5=C6 | 1.333 |
| C6-S7 | 1.755 |
| C4-C8 | 1.532 |
| C8-C9 | 1.503 |
| C9:C10 | 1.394 |
| C10:C11 | 1.391 |
| C11:C12 | 1.390 |
| C12:C13 | 1.391 |
| C13:C14 | 1.390 |
| C14:C9 | 1.396 |

| angle | value (degrees) |
| --- | --- |
| C1-C2-O3 | 128.3 |
| C2-O3-C4 | 117.3 |
| O3-C4-C5 | 111.0 |
| O3-C4-C8 | 105.4 |
| C5-C4-C8 | 112.0 |
| C4-C5-C6 | 122.8 |
| C5-C6-S7 | 122.3 |
| C4-C8-C9 | 111.7 |
| C8-C9-C10 | 121.2 |
| C8-C9-C14 | 120.1 |
| C10-C9-C14 | 118.6 |
| C9-C10-C11 | 120.8 |
| C10-C11-C12 | 120.1 |
| C11-C12-C13 | 119.6 |

C=CO[C@H](/C=C/SC)B(O)O

| bond | length (Å) |
| --- | --- |
| C1=C2 | 1.332 |
| C2-O3 | 1.360 |
| O3-C4 | 1.431 |
| C4-C5 | 1.502 |
| C5=C6 | 1.333 |
| C6-S7 | 1.750 |
| S7-C8 | 1.803 |
| C4-B9 | 1.591 |
| B9-O10 | 1.355 |
| B9-O11 | 1.357 |

| angle | value (degrees) |
| --- | --- |
| C1-C2-O3 | 127.9 |
| C2-O3-C4 | 117.8 |
| O3-C4-C5 | 113.3 |
| O3-C4-B9 | 106.4 |
| C5-C4-B9 | 110.6 |
| C4-C5-C6 | 124.3 |
| C5-C6-S7 | 122.9 |
| C6-S7-C8 | 99.2 |
| C4-B9-O10 | 121.0 |
| C4-B9-O11 | 118.0 |
| O10-B9-O11 | 121.0 |

C=CO[C@H](/C=C/SC)COC

| bond | length (Å) |
| --- | --- |
| C1=C2 | 1.332 |
| C2-O3 | 1.358 |
| O3-C4 | 1.420 |
| C4-C5 | 1.500 |
| C5=C6 | 1.333 |
| C6-S7 | 1.748 |
| S7-C8 | 1.802 |
| C4-C9 | 1.520 |
| C9-O10 | 1.406 |
| O10-C11 | 1.409 |

| angle | value (degrees) |
| --- | --- |
| C1-C2-O3 | 128.1 |
| C2-O3-C4 | 117.4 |
| O3-C4-C5 | 113.3 |
| O3-C4-C9 | 104.9 |
| C5-C4-C9 | 111.4 |
| C4-C5-C6 | 123.5 |
| C5-C6-S7 | 123.1 |
| C6-S7-C8 | 99.3 |
| C4-C9-O10 | 107.7 |
| C9-O10-C11 | 111.5 |

C=CO[C@H](/C=C\SC)COC

| bond | length (Å) |
| --- | --- |
| C1=C2 | 1.334 |
| C2-O3 | 1.355 |
| O3-C4 | 1.423 |
| C4-C5 | 1.498 |
| C5=C6 | 1.336 |
| C6-S7 | 1.749 |
| S7-C8 | 1.802 |
| C4-C9 | 1.513 |
| C9-O10 | 1.404 |
| O10-C11 | 1.408 |

| angle | value (degrees) |
| --- | --- |
| C1-C2-O3 | 128.2 |
| C2-O3-C4 | 116.5 |
| O3-C4-C5 | 110.5 |
| O3-C4-C9 | 106.8 |
| C5-C4-C9 | 111.1 |
| C4-C5-C6 | 124.5 |
| C5-C6-S7 | 123.8 |
| C6-S7-C8 | 99.4 |
| C4-C9-O10 | 109.0 |
| C9-O10-C11 | 111.4 |